Calculated geometry (gas phase, Å, at the energy minimum):

**Nc1ccc(CC(=O)NCC(F)(F)F)cc1, C10H11F3N2O**

Rotational constants (GHz): 0.845, 0.281, 0.236

27
C10H11F3N2O
H -1.5768 -2.2323 2.6050
F 0.7317 4.7777 -1.1279
H -3.6990 -2.8462 1.6317
C -0.4478 -1.3227 -0.9620
H 0.7823 3.2973 0.9531
C 0.6268 3.4460 -1.1478
C -1.7728 -1.6610 -0.7247
H 2.3195 3.0898 0.0802
H -4.0516 -2.6210 0.0227
C 0.0574 -1.6337 1.3517
C -2.1987 -1.9938 0.5630
O 3.3235 1.0413 -0.3292
H 2.5884 -1.3351 0.5396
C -1.2645 -1.9762 1.6007
F -0.6796 3.1464 -1.2169
N -3.5401 -2.2768 0.8176
H -2.4833 -1.6681 -1.5411
C 2.2006 0.6106 -0.1512
C 1.9121 -0.8849 -0.1870
C 1.2600 2.8449 0.0856
N 1.1316 1.4177 0.0983
H 0.7655 -1.6299 2.1708
H -0.1391 -1.0709 -1.9689
H 0.2249 0.9970 0.2072
F 1.1914 3.0059 -2.2708
C 0.4921 -1.3003 0.0692
H 2.2456 -1.2219 -1.1690

**CS[C@H]1C[C@@H](C(=O)O[C@H](/C=N/O)CO)[C@@H](NCBr)C1, C11H19BrN2O4S**

Rotational constants (GHz): 0.309, 0.169, 0.123

38
C11H19BrN2O4S
H -3.7440 -2.4249 -2.0536
H -0.1576 0.7025 2.9648
C 0.4314 0.8339 -1.8679
H 0.1641 1.2253 -2.8582
H -1.7727 -0.9443 -2.6917
N 1.8005 1.1823 -1.5347
Br 1.9140 3.3873 -3.4212
O 0.0222 0.1178 1.0032
H 0.1256 -1.6050 3.8225
H -2.5241 1.0024 -1.7595
H 0.4961 -2.1774 2.1971
H -3.8665 -3.2310 -0.4801
C -1.3240 -0.8128 -1.7066
C -1.8303 0.5107 -1.0789
H 1.5049 3.1490 -0.9629
O 0.2242 2.3489 1.1872
C -3.4978 -2.3484 -0.9965
H -0.8114 2.4522 -1.0853
C -0.5948 1.4076 -0.8727
H 2.2825 1.1454 2.2520
O -1.4589 -1.5767 2.5579
C -0.0717 -1.4389 2.7663
H 0.7011 -1.0960 -0.9743
H 3.1884 2.6983 -1.3776
H 2.4606 0.6055 -2.0371
H -2.3566 0.3378 -0.1416
S -1.7125 -2.3083 -0.7682
H -3.9683 -1.4663 -0.5670
N 2.5888 -0.7457 3.0149
H -1.5921 -1.6970 1.6084
C 0.1982 -0.6716 -1.8432
O 3.9238 -0.3409 3.0938
C -0.0698 1.3735 0.5422
C 2.1403 2.5405 -1.5941
C 1.8638 0.1869 2.5427
H 4.3557 -1.1127 3.4662
H 0.5741 -1.1658 -2.7379
C 0.3928 -0.0442 2.3913

**CS[C@H]1C[C@@H](C(=O)O[C@@H](/C=N\O)CO)[C@@H](NCBr)C1, C11H19BrN2O4S**

Rotational constants (GHz): 0.356, 0.156, 0.120

38
C11H19BrN2O4S
C -0.3993 1.1639 -0.2622
C 4.2847 -0.2308 2.0678
C -0.1433 0.6859 1.1418
H 4.4510 0.2041 3.0515
H 4.1196 0.5568 1.3358
H -0.1024 -3.2793 -0.9472
C -0.4274 -0.8132 1.3409
H -4.0462 2.5753 -4.5698
H 1.8383 0.1421 3.5961
O -1.6472 0.8451 -0.6460
O 0.3954 1.7484 -0.9538
C 1.3082 0.8757 1.5960
C 0.2631 -1.0649 2.6859
Br -0.4920 -4.2453 1.3161
N 0.1143 -1.5958 0.2261
C -0.5477 -2.7972 -0.0864
C -2.1051 2.5308 -2.3289
S 2.9043 -1.3833 2.1194
O -0.9412 -1.0311 -2.5934
C -1.1113 0.3094 -2.9950
H -3.0158 0.6285 -2.0800
H -0.1563 0.8221 -3.0963
H -1.5191 3.2346 -1.7561
H -1.4967 -1.0118 1.3815
H 1.4728 1.8628 2.0232
H -0.8244 1.2316 1.7996
H -1.6123 0.3020 -3.9600
H 1.9666 0.7877 0.7328
O -3.5292 2.0567 -3.9499
C -2.0218 1.0653 -2.0243
H -0.3686 -0.6580 3.4775
N -2.8251 3.0472 -3.2456
H 5.1635 -0.8021 1.7794
H 1.1192 -1.7184 0.3056
H 0.4190 -2.1206 2.8919
H -1.6091 -2.6362 -0.2308
C 1.5719 -0.2552 2.6178
H -0.4502 -1.0329 -1.7608

**NS(=O)(=O)/C(=C/[C@]12CCCC[C@H]1CC[C@@H]2O)n1cnnn1, C12H19N5O3S**

Rotational constants (GHz): 0.417, 0.254, 0.224

40
C12H19N5O3S
H 2.8908 -0.0155 0.6440
N -3.4132 -1.2322 -0.4833
H 2.8524 0.1150 -1.0992
N -1.8272 -1.5165 3.7699
H -0.9573 0.0234 -1.2398
C 1.4818 2.4802 -1.2955
H -0.0431 -0.2356 -3.4302
C 0.9234 -0.2553 -0.1970
C 0.7409 -1.8000 -2.1132
C -0.8891 -0.1351 1.6312
H -0.4868 2.2482 -0.4905
H 1.4181 3.5667 -1.2318
H 2.0253 2.2505 -2.2156
C -3.0454 0.5815 0.5690
C 2.2502 1.9189 -0.1054
H -0.4508 2.2340 -2.2425
S -1.2516 -0.0526 3.3636
N -2.0478 -0.2807 0.8289
H -1.1649 -2.2699 3.6537
H -3.1072 1.5659 0.9943
C 2.3191 0.3995 -0.1893
O -0.0156 0.1237 4.0409
H -0.5767 -2.5362 0.0057
C 0.0796 1.8844 -1.3546
H 3.2572 2.3350 -0.0664
O 0.3651 -2.6920 0.1535
N -2.3126 -1.4267 0.1547
C 1.1011 -1.7652 -0.6129
H 1.1018 -0.0911 1.9910
H 1.4522 -2.3884 -2.6891
H -0.2317 -2.2882 -2.2026
H -2.7504 -1.7126 3.4124
O -2.3430 0.8542 3.5016
C 0.6234 -0.3475 -2.5760
H 1.7500 2.2146 0.8226
C 0.3706 -0.1434 1.1910
C 0.0754 0.3591 -1.3347
H 2.1420 -2.0396 -0.4446
N -3.9001 0.0139 -0.2488
H 1.5940 0.0557 -2.8647

**NS(=O)(=O)/C(=C/[C@]12CCCC[C@@H]1CC[C@H]2O)n1cnnn1, C12H19N5O3S**

Rotational constants (GHz): 0.399, 0.250, 0.220

40
C12H19N5O3S
H 1.4459 2.5068 1.1949
C -1.1740 0.4479 -1.1488
H -1.1293 -2.5896 1.9295
N -2.0415 -2.6851 -2.5678
N -1.3335 -0.7818 -1.8255
C 2.0516 -0.0779 -0.5820
N -0.7929 -2.4214 -3.0457
N -2.0316 1.8879 -3.2087
H -0.2604 1.7275 0.1329
H -0.5092 1.1810 2.3841
H -0.0563 -2.1470 -0.2596
H -1.6650 -1.0404 1.3124
C -2.3561 -1.6571 -1.8196
H 2.2672 2.0453 -0.9401
H -3.2732 -1.4976 -1.2837
O 3.0408 -1.0427 -0.2552
H -2.8354 1.7109 -3.7912
C 1.3541 0.3823 1.6482
H 0.4581 -1.5131 3.4457
C -0.7943 -1.5769 1.7024
O -3.6347 1.0736 -1.5402
C 2.1064 1.6376 1.2069
C -0.3127 -0.8907 2.9820
H 2.0979 -0.3412 1.9953
C -0.2476 0.7042 -0.2233
O -2.0183 2.8705 -0.9107
H 0.6921 0.9131 3.6331
N -0.3568 -1.2916 -2.6163
C 0.8064 -0.2153 0.3373
H 1.7838 -0.1609 -1.6354
H 2.7871 -1.8777 -0.6542
C 0.2980 -1.6269 0.6297
H 3.6967 1.2673 -0.2803
S -2.3454 1.6823 -1.6238
C 2.6117 1.3046 -0.2191
H -1.5406 2.7440 -3.4154
H 2.9211 1.8724 1.8892
C 0.2787 0.4953 2.7135
H 1.1453 -2.1990 1.0139
H -1.1343 -0.8206 3.6956

**NS(=O)(=O)/C(=C/[C@]12CCCC[C@@H]1CC[C@@H]2O)n1cnnn1, C12H19N5O3S**

Rotational constants (GHz): 0.396, 0.258, 0.231

40
C12H19N5O3S
O -0.5004 0.6937 3.9667
C -2.3716 -0.4854 -1.3598
N 1.7087 3.4757 1.7640
C 0.7430 2.6299 2.0298
H 2.6771 -0.0621 -0.3205
C 0.3642 0.1952 1.5866
O -0.5914 -1.6466 3.1114
O 2.5013 -0.9734 -0.5861
H -3.1319 -1.0295 -1.9229
H -1.3878 2.8512 -1.3000
H -2.5690 -0.6729 -0.2991
H -1.4863 1.7966 0.0947
C 0.8972 -2.4899 -1.5170
H 0.8295 1.8419 -0.8740
C -1.3386 1.8070 -0.9895
H 1.6052 -0.6342 -2.4139
H -3.4312 1.4054 -1.3439
C 0.1173 -0.2401 -0.9339
C 0.0440 1.2381 -1.3222
N 1.0708 1.4197 1.5424
H -2.3983 1.1562 -2.7391
H 1.7188 -0.1248 4.6879
C 1.3678 -1.0268 -1.4175
H -1.0787 -2.8694 -0.6539
C -2.4631 1.0132 -1.6564
H 1.2646 -3.0179 -0.6386
H 1.9187 -1.5313 3.7524
H -1.0503 -3.0473 -2.3927
H -0.5056 -1.4564 0.8072
H 0.2000 1.2892 -2.4037
S 0.0672 -0.3896 3.2283
H -0.8046 -0.7158 -2.7715
N 2.6535 2.7566 1.1020
H 1.3293 -2.9749 -2.3893
C -0.9837 -0.9801 -1.7218
N 2.2936 1.5302 0.9669
C -0.6463 -2.4616 -1.5690
C -0.0416 -0.5158 0.5338
H -0.1690 2.8290 2.5611
N 1.5779 -0.5833 3.8010